Molecules heated until they break, 1.5 ps at each temperature, calculated

| SMILES | first breaks at (K) | bonds broken | pieces |
| --- | --- | --- | --- |
| Bc1ccc(C=C[PH]2=N[PH]([SiH3])=NP(C#CBC=C)(SC(C)(C)OON)=N2)cc1 | 1000 | C–S, N–H and O–O | C12H18B2N3P3SSi, C3H6O and HNO |
| CC(C)(C)CON=N[SiH2]N=NOCC(C)(C)C | 1800 | 2 N–O and 2 N–Si | C5H13OSi, C5H11O and 2 N2 |
| CC(C)B[SiH2][SiH2]S | 4000 | B–C, B–H, B–Si, C–H, 3 Si–H, Si–Si and S–Si | C3H6, BSiH4, SiH2S and H |
| O=C(C(F)(F)S)C12C3C4C5C3C1(NNS)C5C42 | 2500 | 2 C–C and N–S | C10H9F2N2OS and HS |
| [SiH3]NNC=CB1NB(C=CNN[SiH3])N(C=CNN[SiH3])BN1C=CNN[SiH3] | 2500 | N–N | C8H26B3N10Si3 and SiH4N |
| O=CC#CSSC12CC3CC(C(=O)NS)(C1)CC(C(=O)OBP)(C3)C2 | 2500 | C–C and C–H | C14H19BNO3PS3 and CO |
| [SiH3]C[SiH2]BC12CC3CC(B[SiH2]C[SiH3])(C1)CC(B[SiH2]C[SiH3])(C3)C2 | 1800 | Si–H | C13H36B3Si6 and H |
| CC(C)(SC(=O)NN)C12C3C4C5C(C41BP)C2(C[SiH2]/N=N/N)C53C(=O)O | 2500 | 3 C–C, C–H, C–S, N–N and N–Si | C13H17BO2PSi, CH4N2OS, H2N and N2 (nitrogen) |
| CC(F)(F)SSC1CC(Br)CC(C(=O)O)C1 | 3200 | C–C and C–S | C7H10BrO2S2, CH3 and CF2 (difluorocarbene) |
| N#C/N=N/O[SiH](O/N=N/C#N)O/N=N/C#N | 2500 | C–N, N–O and Si–H | C3HN7O3Si and N2 (nitrogen) |
| CC=CNC=CSCC | none up to 4000 | none | C7H13NS |
| O=C[PH]1=N[PH](C=O)=N[PH](C=O)=N1 | 3200 | C–P | C2H5N3O2P3 and CHO |
| NNC12CC(c3ccccc3)(C1)C2 | 3200 | C–C and N–N | C11H12N and H2N |
| O=C(NO)SSC1CC(OOOO[N+](=O)[O-])CC(C2CCCCC2)C1 | 1000 | N–O and O–O | C13H22NO4S2, NO2 and O2 |
| NC(F)(F)OOc1ccc2cccc(OOC(N)(F)F)c2c1OOC(N)(F)F | 1000 | 2 O–O | C11H7F2NO4 and 2 CH2F2NO |
| COC12C3C4C5C3C1C5(OC)C42 | 3200 | 6 C–C, C–H and 2 C–O | C7H6O, 2 CH3 and CO (carbon monoxide) |
| ONc1ccc2c(c1)C1c3ccccc3C2(NO)c2cc(NO)ccc21 | 3200 | N–O | C20H16N3O2 and HO |
| O=CBPc1cc(C23CC(C(F)(F)F)(C2)C3)c(BC23CC(Br)(C2)C3)s1 | 2500 | B–C and C–H | C15H17B2BrF3PS and CO (carbon monoxide) |
| N#Cc1ccc2c(c1)C1c3ccc(OONO)cc3C2(NSSSSN)c2cc(OPPC3CC3)ccc21 | 1000 | O–O | C24H20N3O2P2S4 and H2NO2 |
| CC(C)(/N=N/C(=O)ON)C1CC(C=CC=O)C1N=[N+]=[N-] | 2500 | 2 C–N and N–O | C10H14N3O, CO2 (carbon dioxide), H2N and N2 |

* * *

| SMILES | first breaks at (K) | bonds broken | pieces |
| --- | --- | --- | --- |
| O=C(NNC(F)(F)F)C12CC(C3CC(C45CC(C(=O)NNC(F)(F)F)(C4)C5)C3C34CC(C(=O)NNC(F)(F)F)(C3)C4)(C1)C2 | 3200 | 9 C–C, C–H and C–N | C23H27F6N4O2, CH2F3N2 and CO |
| N#CBC1CCCC(C#N)C1 | 4000 | 3 C–C and 2 C–H | C3H6, C3H2BN, C2HN and 2 H |
| C=CNNc1ccc([SiH2]C23CC4CC(C2)CC([SiH2]c2ccc(NNC=C)cc2)(C4)C3)cc1 | 2500 | 2 N–N | C24H32N3Si2 and C2H4N |
| O=C(F)C12CC(c3ccc4c(c3)C3c5ccc(C67CC(C(=O)F)(C6)C7)cc5C4(C45CC(C(=O)F)(C4)C5)c4cc(C56CC(C(=O)F)(C5)C6)ccc43)(C1)C2 | 4000 | 13 C–C, 2 C–F and 2 C–H | C36H24FO2, C4H4FO, C3H4, CO (carbon monoxide), HF and 2 other small pieces |
| C=CC1COC(C(C)(C)C23CC(C#N)(C2)C3)COC(Sc2ccccc2)CO1 | 2500 | C–O and C–S | C17H24NO3 and C6H5S |
| O=C(O)BC#CC12CC([Si]3(Br)O[SiH]([N+](=O)[O-])O[Si](P)(NNC4CC4)O3)(C1)C2 | 4000 | 2 B–C, 5 C–C, C–O, C–Si, N=O, N–H, N–N, N–Si, O–H and O–Si | PSi3H5NBrO4, C4H3, C3H4, C2H4, BHO and 3 other small pieces |
| C1CCC(C2CC(C3CCCCC3)CC(C3CCCCC3)C2)CC1 | 4000 | 10 C–C and 4 C–H | C8H14, C4H7, C4H6, 3 C2H4, C2H2 and H |
| O=C(O)C(F)(F)S(=O)(=O)C(F)(F)C(=O)O | 2500 | 2 C–S | 2 C2HF2O2 and SO2 (sulfur dioxide) |